# Tautomeric equilibria (calculated, isolated molecules, 298.15 K, machine-learned potential, ±0.03 eV)

tautomer A: tautomer B | ΔH (A to B) (eV) | ΔG (A to B) (eV)
CN(C)C(O)=C(O)OCCc1ccccc1: CN(C)C(O)C(=O)OCCc1ccccc1 | -1.103 | -1.088
CN(C)C(=O)C(O)OCCc1ccccc1: CN(C)C(O)C(=O)OCCc1ccccc1 | 0.115 | 0.110
C=C(O)C1(C)CCC(N)C(C(=O)OCN)([Si](C)(C)C)S1: CC(=O)C1(C)CCC(N)C(C(=O)OCN)([Si](C)(C)C)S1 | -0.607 | -0.596
CC=C1C=CC(S(C)(=O)=O)=N1: C=Cc1ccc(S(C)(=O)=O)[nH]1 | -0.473 | -0.466